Acidities (calculated, isolated molecules, 298.15 K, ±0.4 kcal/mol)

CC(O)CCO:

ion formed	atom	deprotonation enthalpy (kcal/mol)
CC([O-])CCO	O	359.6
CC(O)CC[O-]	O	360.1

CC(O)CN:

ion formed	atom	deprotonation enthalpy (kcal/mol)
CC([O-])CN	O	372.1
CC(O)C[NH-]	N	383.9

CC(O)F:

ion formed	atom	deprotonation enthalpy (kcal/mol)
CC([O-])F	O	359.2

CC(O)N(C)C:

ion formed	atom	deprotonation enthalpy (kcal/mol)
CC([O-])N(C)C	O	370.6

CC(O)P(C)C:

ion formed	atom	deprotonation enthalpy (kcal/mol)
CC([O-])P(C)C	O	364.3

CC(O)S:

ion formed	atom	deprotonation enthalpy (kcal/mol)
CC(O)[S-]	S	346.1

CC(O)[SiH3]:

ion formed	atom	deprotonation enthalpy (kcal/mol)
CC([O-])[SiH3]	O	367.4

CC(O)c1ccccc1:

ion formed	atom	deprotonation enthalpy (kcal/mol)
CC([O-])c1ccccc1	O	368.8

CCC(O)CC(C)(C)C:

ion formed	atom	deprotonation enthalpy (kcal/mol)
CCC([O-])CC(C)(C)C	O	369.2

CCC(O)CC(F)(F)F:

ion formed	atom	deprotonation enthalpy (kcal/mol)
CCC([O-])CC(F)(F)F	O	365.8